Enthalpies of isomers, computed (isolated molecules, 298.15 K):

C5H7NO2S (±0.19 kcal/mol):

| isomer | ΔH relative to the lowest isomer listed (kcal/mol) |
| --- | --- |
| C#C[C@H]1C[C@@H]1S(N)(=O)=O | 0.0 |
| C#C[C@H]1C[C@H]1S(N)(=O)=O | 1.7 |

C13H17NO (±0.2 kcal/mol):

| isomer | ΔH relative to the lowest isomer listed (kcal/mol) |
| --- | --- |
| NC(=O)[C@H]1CCC[C@@H](c2ccccc2)C1 | 0.0 |
| NC(=O)[C@H]1CCC[C@H](c2ccccc2)C1 | 1.0 |

C9H17NO2S (±0.6 kcal/mol):

| isomer | ΔH relative to the lowest isomer listed (kcal/mol) |
| --- | --- |
| CN[C@H]1C[C@@H](SC)CC[C@H]1C(=O)O | 0.0 |
| NS(=O)(=O)[C@H]1CC[C@H]2CCCC[C@@H]21 | 3.8 |
| NS(=O)(=O)[C@H]1CC[C@@H]2CCC[C@H]2C1 | 4.6 |
| CN(CC1CCC1)C(=O)C[S@](C)=O | 45.1 |
| CN(C)[C@H]1[C@H]2C[C@H](S(C)(=O)=O)C[C@H]21 | 46.6 |
| C[C@H](CO)/C(=N\O)[C@@H]1CCCSC1 | 48.6 |
| C[C@H]1CO[C@H]2CS[C@@H](NO)C[C@@H]2C1 | 53.5 |
| CN(/C=C/C1CCC1)CS(C)(=O)=O | 60.7 |